# Calculated bonds broken and formed (gas phase, 298.15 K, bond dissociation enthalpies in kcal/mol, from a machine-learned potential, ±0.4 kcal/mol)

CP(C)NC(N)=O + [H][H] → NC(N)=O + CPC; broken N-P in CP(C)NC(N)=O 86.9, H-H in [H][H] 104.1; formed N-H in NC(N)=O 108.6, P-H in CPC 80.1; ΔH 191.0 - 188.7 = 2.3 kcal/mol